Enthalpies of isomers of C7H9NO (calculated, gas phase, 298.15 K, ±0.8 kJ/mol)

isomer: ΔH relative to the lowest isomer listed (kJ/mol)
C#C/C=N/CCC(C)=O: 0
C#C/C=N\CCC(C)=O: 4